Geometry (calculated, isolated molecules, Å, at the energy minimum)

O=C(Nc1nnc[nH]1)c1nccc(OC(F)(F)F)n1, C8H5F3N6O2:

24
C8H5F3N6O2
C 0.4957 -0.4232 0.5262
O 1.5490 0.1739 0.6396
H -3.3732 1.3626 -2.5367
N 0.1993 -1.5877 1.1555
C 2.7873 -2.7432 3.1724
N 0.7888 -3.3674 2.6122
F 0.1618 3.9412 -1.1586
N -0.3933 1.2185 -1.0018
N 2.3048 -1.7972 2.3146
C -1.3749 1.6447 -1.7605
N 1.9075 -3.6860 3.3655
H -0.7056 -2.0029 0.9904
N -1.7328 -0.6539 -0.3948
C -2.7149 -0.1889 -1.1808
F -0.2444 4.5689 -3.1688
H 2.7072 -0.9473 1.9515
F 0.9648 2.8324 -2.8189
C -0.0747 3.5199 -2.3862
C 1.0650 -2.2450 2.0079
C -2.5912 0.9791 -1.9018
O -1.2420 2.7991 -2.4693
H -3.6197 -0.7785 -1.2238
C -0.6288 0.0779 -0.3516
H 3.7643 -2.6968 3.6176

Rotational constants (GHz): 0.932, 0.167, 0.145

O=C(Nc1nncc2ccccc12)[C@]12CCS[C@H]1C2, C14H13N3OS:

32
C14H13N3OS
O 1.0965 0.2904 1.0753
H -2.7251 -1.3808 1.5711
H 2.5306 1.3460 -4.7953
C 0.8585 0.3483 -1.9905
N -1.1978 1.6132 -1.8094
H -0.6407 -2.0897 3.6557
C -0.0909 0.0381 1.0095
H 0.3839 0.8417 3.5663
C -0.8753 -0.4097 2.1973
C -0.3538 0.7284 -1.3415
H -2.8139 -1.6580 3.9645
C 2.8353 -0.9780 -2.3281
C 1.1485 1.0677 -3.1625
C -2.8811 -0.6355 3.6001
H 0.9170 -1.5009 2.8829
C -0.1032 -1.2904 3.1665
H -3.9095 -0.3009 3.7090
H -2.7990 0.3849 1.7196
C -0.4136 0.1152 3.5413
S -1.8147 0.4459 4.5959
C 1.7139 -0.6983 -1.5858
C -2.3844 -0.5263 2.1584
H 1.4925 -1.2617 -0.6944
C 0.2004 2.0387 -3.5780
N -0.8088 0.0969 -0.1671
H 0.3755 2.6164 -4.4773
H -1.8095 0.1740 -0.0707
C 2.3144 0.7768 -3.9016
H 3.4924 -1.7793 -2.0218
H 4.0404 -0.4645 -4.0443
C 3.1465 -0.2313 -3.4837
N -0.9250 2.2827 -2.9614

Rotational constants (GHz): 0.883, 0.177, 0.156

O=C(Nc1nncc2ccccc12)N[C@H]1CCCC[C@H]2C[C@H]2C1, C18H22N4O:

45
C18H22N4O
C -1.6468 -0.8904 -0.1859
C 0.3426 1.2450 -2.3873
H 4.4101 0.1835 -3.2887
C 1.6595 1.6281 -1.6894
C -1.6500 0.8297 4.4475
H -0.4225 1.9896 -2.1612
N -0.0897 1.7375 2.8544
C -1.5463 0.0516 2.1738
H -2.7411 -1.4169 1.3961
C 1.2751 -1.3002 -3.6232
H -1.7786 1.5060 6.4885
C 2.5576 -0.5848 -3.9595
C -0.5990 1.7055 4.0514
H 3.0096 -2.5933 -3.1494
H 2.5398 -2.6119 -4.9092
C 2.5077 -2.0900 -3.9650
H 1.5308 -1.2286 -1.4952
H 3.7270 2.0384 -2.0300
H -3.6042 -0.0591 7.0740
O -2.2436 -1.7170 -0.8570
C -2.1791 0.8221 5.7526
C -3.7005 -0.9308 5.1042
C 2.9145 1.5361 -2.5598
H -0.1731 2.4004 4.7641
H 0.1759 -2.2091 -2.0207
N -2.0028 -0.7736 1.1765
H 3.4345 -0.4762 -2.0054
H -1.1244 -0.2931 -2.6200
C -0.2369 -0.1156 -2.0092
C 0.7220 -1.2864 -2.2253
N -0.5753 0.8942 1.9004
C -3.1941 -0.9340 3.8240
C -2.1561 -0.0466 3.4775
H 1.5787 2.6574 -1.3379
H -3.6075 -1.6260 3.1043
H 2.5801 -0.1112 -4.9340
H 2.7505 2.1056 -3.4800
H 1.8070 1.0235 -0.7890
C -3.1930 -0.0482 6.0749
N -0.6849 -0.0694 -0.6250
H 0.4859 1.2662 -3.4684
H 0.5174 -1.2731 -4.3980
H -4.4969 -1.6124 5.3657
C 3.3843 0.1259 -2.9154
H -0.2642 0.5516 0.0596

Rotational constants (GHz): 0.647, 0.115, 0.103

O=C(Nc1nncc2ccccc12)N[C@H]1CCCC[C@@H]2C[C@H]2C1, C18H22N4O:

45
C18H22N4O
C 1.4399 2.4364 -5.9414
H 2.0149 3.2851 -6.2829
C 1.1356 -0.3723 2.0765
H 2.0179 0.2373 1.8724
C -2.1557 -1.3041 4.2274
H 2.0072 -1.7189 5.2328
C -0.1004 0.3971 1.5928
C 0.8811 1.5511 -6.8810
C -1.9822 -0.0486 3.3597
C 0.1456 0.4700 -6.4572
H -0.0144 -2.5847 3.0695
H -0.0827 1.3938 2.0384
H -0.4359 -0.0776 -0.4978
C 0.2262 -1.9384 3.9064
N -0.0255 0.5870 0.1513
C -1.4433 -0.2695 1.9246
H 1.7024 2.9347 -3.8980
H 1.0325 1.7261 -7.9363
O 1.3436 2.4080 0.2482
H 1.3568 2.3900 -2.0782
C 1.2613 2.2332 -4.5916
N -1.0015 -1.0772 -3.3124
H 2.3537 -2.4908 3.6194
H 1.2259 -1.2917 1.4900
C -0.0469 0.2496 -5.0797
N -0.4620 -0.2325 -2.3893
H -1.0802 -2.7484 5.4166
C -0.8019 -0.8487 -4.5776
C 1.6974 -1.8660 4.2080
N 0.7808 1.6212 -1.7880
H -2.5640 -2.1047 3.6038
C 0.7242 1.5629 -0.3774
H -1.3809 -1.3378 1.7034
H 0.8440 0.1372 4.1786
H -0.5731 -1.0879 5.6824
C 0.5115 1.1287 -4.1413
H -1.3533 0.6715 3.8871
H -0.2910 -0.2183 -7.1679
C 1.0062 -0.7153 3.5292
H -2.9605 0.4257 3.2743
H -2.9067 -1.1026 4.9936
C 0.2539 0.8058 -2.7589
H -1.2531 -1.5562 -5.2618
C -0.8784 -1.8012 4.9110
H -2.1691 0.1414 1.2216

Rotational constants (GHz): 0.701, 0.103, 0.097